Relaxed molecules: calculated positions (Å); atoms in the order of the SMILES, hydrogens last

O=C1[C@@H](S)CC[C@H]1Oc1ccccc1

atom x y z
O1 -1.844 1.065 -0.775
C2 -0.765 1.009 -1.305
C3 -0.382 1.697 -2.609
S4 -0.292 3.485 -2.279
C5 1.024 1.170 -2.912
C6 1.624 0.873 -1.533
C7 0.460 0.256 -0.772
O8 0.646 0.369 0.615
C9 0.098 -0.587 1.430
C10 -0.990 -1.380 1.081
C11 -1.464 -2.321 1.992
C12 -0.874 -2.465 3.240
C13 0.205 -1.655 3.582
C14 0.695 -0.720 2.681
H15 -1.113 1.505 -3.391
H16 -1.478 3.567 -1.666
H17 1.621 1.871 -3.492
H18 0.939 0.250 -3.493
H19 2.488 0.216 -1.576
H20 1.911 1.798 -1.034
H21 0.343 -0.797 -1.061
H22 -1.497 -1.237 0.139
H23 -2.313 -2.931 1.722
H24 -1.253 -3.194 3.942
H25 0.674 -1.755 4.551
H26 1.536 -0.088 2.926

CC(=O)O[C@@H](C=O)/C=C\CF

atom x y z
C1 1.839 -2.420 -1.740
C2 0.732 -1.861 -0.905
O3 -0.228 -2.460 -0.503
O4 0.945 -0.548 -0.644
C5 0.021 0.032 0.265
C6 0.288 -0.476 1.682
O7 1.230 -1.166 1.962
C8 0.225 1.512 0.217
C9 -0.752 2.414 0.323
C10 -2.198 2.050 0.467
F11 -2.392 1.247 1.593
H12 2.051 -1.760 -2.577
H13 1.564 -3.408 -2.091
H14 2.736 -2.483 -1.127
H15 -1.001 -0.248 0.005
H16 -0.445 -0.135 2.428
H17 1.256 1.832 0.134
H18 -0.500 3.465 0.314
H19 -2.554 1.480 -0.391
H20 -2.818 2.934 0.590

C=C(C)C[C@@H](CO)OC

atom x y z
C1 2.745 -0.665 0.240
C2 1.707 0.170 0.323
C3 1.821 1.616 -0.065
C4 0.366 -0.293 0.823
C5 -0.747 -0.180 -0.216
C6 -0.488 -1.054 -1.424
O7 -1.538 -0.954 -2.363
O8 -1.990 -0.624 0.313
C9 -2.646 0.345 1.103
H10 2.653 -1.705 0.522
H11 3.710 -0.325 -0.111
H12 1.515 2.260 0.760
H13 2.842 1.869 -0.342
H14 1.172 1.851 -0.910
H15 0.425 -1.333 1.146
H16 0.089 0.306 1.695
H17 -0.863 0.858 -0.552
H18 0.426 -0.740 -1.924
H19 -0.356 -2.089 -1.088
H20 -2.349 -1.088 -1.864
H21 -2.073 0.597 1.999
H22 -3.597 -0.083 1.407
H23 -2.826 1.259 0.530

NC(=O)[C@@H](CCCO)N=O

atom x y z
N1 0.177 -0.862 -1.964
C2 -1.062 -0.732 -1.440
O3 -2.000 -1.450 -1.724
C4 -1.277 0.409 -0.444
C5 -0.930 0.003 0.998
C6 0.422 -0.655 1.275
C7 1.658 0.228 1.164
O8 2.031 0.549 -0.172
N9 -0.485 1.611 -0.809
O10 -1.163 2.580 -1.052
H11 0.977 -0.435 -1.515
H12 0.324 -1.664 -2.552
H13 -2.330 0.677 -0.505
H14 -1.717 -0.694 1.293
H15 -1.047 0.888 1.629
H16 0.554 -1.536 0.646
H17 0.389 -1.018 2.305
H18 2.508 -0.303 1.587
H19 1.519 1.144 1.745
H20 1.451 1.263 -0.467

COc1nccc(CC#N)n1

atom x y z
C1 -0.268 -3.070 -1.632
O2 0.603 -2.200 -0.908
C3 0.084 -1.046 -0.496
N4 -1.187 -0.772 -0.781
C5 -1.630 0.407 -0.340
C6 -0.839 1.292 0.370
C7 0.470 0.885 0.606
C8 1.476 1.718 1.362
C9 0.953 3.004 1.814
N10 0.517 4.017 2.162
N11 0.943 -0.280 0.179
H12 -1.114 -3.366 -1.016
H13 0.340 -3.930 -1.885
H14 -0.637 -2.584 -2.532
H15 -2.662 0.642 -0.567
H16 -1.214 2.242 0.717
H17 2.342 1.888 0.723
H18 1.827 1.150 2.223

CNOC(C)=O

atom x y z
C1 -0.853 -0.633 1.837
N2 -0.928 0.626 1.104
O3 0.270 0.700 0.303
C4 0.108 0.271 -0.967
C5 1.400 0.349 -1.718
O6 -0.947 -0.112 -1.408
H7 -0.739 -1.501 1.183
H8 -0.023 -0.588 2.535
H9 -1.780 -0.727 2.400
H10 -1.664 0.533 0.405
H11 2.079 -0.413 -1.338
H12 1.867 1.318 -1.564
H13 1.211 0.177 -2.772

NC(=O)[C@@H]1C(=O)N[C@@H]1C1CC1

atom x y z
N1 0.865 -2.274 -1.211
C2 0.982 -1.688 0.001
O3 2.038 -1.495 0.570
C4 -0.341 -1.310 0.631
C5 -1.539 -1.048 -0.291
O6 -2.070 -1.652 -1.192
N7 -1.753 0.170 0.275
C8 -0.543 0.157 1.115
C9 0.522 1.136 0.717
C10 0.155 2.517 0.261
C11 0.712 1.517 -0.720
H12 1.696 -2.605 -1.665
H13 -0.040 -2.419 -1.627
H14 -0.579 -2.045 1.399
H15 -2.399 0.901 0.028
H16 -0.773 0.241 2.176
H17 1.425 1.037 1.303
H18 0.784 3.337 0.573
H19 -0.893 2.765 0.173
H20 0.027 1.110 -1.449
H21 1.724 1.650 -1.066

FC(F)(F)/C=C\OCBr

atom x y z
F1 -0.350 0.570 3.060
C2 0.092 -0.302 2.140
F3 0.172 -1.493 2.756
F4 1.328 0.058 1.810
C5 -0.846 -0.369 0.988
C6 -0.565 -0.152 -0.294
O7 0.668 0.163 -0.759
C8 0.749 0.352 -2.130
Br9 -0.078 2.029 -2.701
H10 -1.861 -0.628 1.246
H11 -1.345 -0.223 -1.042
H12 0.239 -0.430 -2.687
H13 1.795 0.426 -2.388